**Proton affinities of OB(O)N=CC=CF (calculated, isolated molecules, 298.15 K, from a machine-learned potential, ±1.9 kJ/mol)**

| ion formed | atom | proton affinity (kJ/mol) |
| --- | --- | --- |
| OB(O)[NH+]=CC=CF | N | 951 |
| OB([OH2+])N=CC=CF | O | 780 |